Computed enthalpies of isomers (isolated molecules, 298.15 K)

C5H8N2O4 (±0.009 eV)

isomer,relative enthalpy (eV)
CC(=O)OC/C=C/N[N+](=O)[O-],0.177
CC(=O)OC/C=C\N[N+](=O)[O-],0.000

C5H8F2S (±0.008 eV)

isomer,relative enthalpy (eV)
CS[C@H]1C[C@@H]1C(F)F,0.000
CS[C@H]1C[C@H]1C(F)F,0.009

C10H18F3OPS (±0.03 eV)

isomer,relative enthalpy (eV)
CS[C@]1(C)CC[C@](OC(F)(F)F)(P(C)C)C1,0.000
C[P@](CCO)[C@H]1CC[C@H](F)[C@H](C(F)F)[C@@H]1S,0.346